Conformers (calculated, gas phase, atoms numbered as in the SMILES, hydrogens last, ±0.1 kcal/mol):

CC(=O)O[C@H]1NC(=O)[C@@H]1CC#N:

conformer	shape	ΔE (kcal/mol)
1	C1-C2-O4-C5 178°; C2-O4-C5-N6 70°; C7-C9-C10-C11 -169°	0.00
2	C1-C2-O4-C5 179°; C2-O4-C5-N6 69°; C7-C9-C10-C11 -57°	0.32
3	C1-C2-O4-C5 -178°; C2-O4-C5-N6 -170°; C7-C9-C10-C11 -55°	0.41
4	C1-C2-O4-C5 -176°; C2-O4-C5-N6 -170°; C7-C9-C10-C11 -53°	0.41
5	C1-C2-O4-C5 180°; C2-O4-C5-N6 69°; C7-C9-C10-C11 79°	2.15

CC(=O)O[C@H]1NC(=O)[C@@H]1CCO:

conformer	shape	ΔE (kcal/mol)
1	C1-C2-O4-C5 179°; C2-O4-C5-N6 69°; C7-C9-C10-C11 69°; C9-C10-C11-O12 -75°; C10-C11-O12-H23 60°; hydrogen bond O12-H···O8 1.94 Å	0.00
2	C1-C2-O4-C5 -179°; C2-O4-C5-N6 -175°; C7-C9-C10-C11 -172°; C9-C10-C11-O12 70°; C10-C11-O12-H23 -84°; hydrogen bond O12-H···O3 1.88 Å	0.98
3	C1-C2-O4-C5 179°; C2-O4-C5-N6 69°; C7-C9-C10-C11 -177°; C9-C10-C11-O12 62°; C10-C11-O12-H23 -178°	2.01
4	C1-C2-O4-C5 -180°; C2-O4-C5-N6 70°; C7-C9-C10-C11 74°; C9-C10-C11-O12 65°; C10-C11-O12-H23 -167°	2.18

CC(=O)O[C@H]1NC(=O)[C@H]1P(C)C:

conformer	shape	ΔE (kcal/mol)
1	C1-C2-O4-C5 179°; C2-O4-C5-N6 70°; C7-C9-P10-C11 -70°	0.00
2	C1-C2-O4-C5 178°; C2-O4-C5-N6 70°; C7-C9-P10-C11 30°	0.02
3	C1-C2-O4-C5 175°; C2-O4-C5-N6 175°; C7-C9-P10-C11 25°	1.00
4	C1-C2-O4-C5 179°; C2-O4-C5-N6 67°; C7-C9-P10-C11 -78°	1.17